Calculated proton affinities (isolated molecules, 298.15 K, ±0.5 kcal/mol):

OB(O)c1ccon1:

{"ion_formed": "OB(O)c1cco[nH+]1", "atom": "N", "proton_affinity_kcal_per_mol": 207.9}
{"ion_formed": "OB([OH2+])c1ccon1", "atom": "O", "proton_affinity_kcal_per_mol": 180.7}

Nc1coc(Cl)n1:

{"ion_formed": "Nc1coc(Cl)[nH+]1", "atom": "N", "proton_affinity_kcal_per_mol": 208.6}
{"ion_formed": "[NH3+]c1coc(Cl)n1", "atom": "N", "proton_affinity_kcal_per_mol": 199.9}

CN(C=CF)CCCl:

{"ion_formed": "C[NH+](C=CF)CCCl", "atom": "N", "proton_affinity_kcal_per_mol": 220.6}

C=C(C)COC(C)=S:

{"ion_formed": "C=C(C)COC(C)=[SH+]", "atom": "S", "proton_affinity_kcal_per_mol": 206.4}
{"ion_formed": "C=C(C)C[OH+]C(C)=S", "atom": "O", "proton_affinity_kcal_per_mol": 181.1}